Geometry, computed (isolated molecules, Å, at the energy minimum):

43
C15H21N5OS
C 0.5589 -0.7592 -2.0667
H 1.4777 1.9883 2.4495
N 2.5291 -1.2764 -3.6729
H 0.0685 1.6767 -1.4633
H 0.0092 -1.7036 -2.0371
H 0.0368 -0.0987 -2.7664
C -3.0261 -0.3779 0.4077
C -2.3925 0.2856 2.8037
C -1.9021 -0.1563 -0.6016
N 0.6734 1.2836 -0.7567
N -3.1285 1.9095 1.3356
H 3.6707 -0.8804 0.2957
H -0.4383 1.8680 0.9631
H 0.5806 -0.2837 2.1124
C 1.5241 -0.0117 1.6387
H -1.8790 0.9019 -0.8796
C -2.8556 0.5759 1.5532
C 1.9784 -0.9584 -2.4446
H -3.9553 -0.1017 -0.0974
H 4.5466 -1.5946 -4.3007
C 0.5153 -0.1356 -0.6590
N 2.9401 -0.4812 -0.2751
C -3.0981 -1.8340 0.8452
H 2.5991 1.7708 1.0994
H -3.0146 3.6766 2.4666
H -3.9055 -1.9867 1.5601
H -2.1053 -0.6711 3.2035
H -2.1608 -2.1480 1.3008
H 1.3876 -1.7704 0.3843
C 3.8742 -1.3506 -3.4972
C 1.6092 -0.7002 0.2809
S -2.2829 1.7119 3.7417
H 0.6920 3.0590 0.3101
C 0.5539 1.9977 0.5139
C 1.6152 1.5025 1.4822
H 2.0362 -1.4278 -4.5325
H -2.0977 -0.7505 -1.5023
C 3.0481 -0.8525 -1.6072
N 4.2291 -1.0985 -2.2552
H 2.3320 -0.3816 2.2747
O -0.6928 -0.5504 0.0072
H -3.2787 -2.4756 -0.0169
C -2.8724 2.6093 2.4020

Structure: C[C@H](CO[C@]12Cc3[nH]cnc3N[C@H]1CCCN2)c1cscn1

43
C15H21N5OS
H -0.8252 -4.4916 -0.7305
N -0.1478 2.1210 -4.1397
N 1.3431 0.5276 -0.4142
C -0.8050 1.7543 -0.1075
C -0.2987 -2.5076 2.0385
H 1.3797 2.7798 1.3231
H 0.4709 -0.2840 -2.6144
S -0.0386 -1.6291 4.3987
C -0.1988 -1.8595 -0.3456
H 1.3412 -0.2605 1.5043
O -0.6900 -0.5698 -0.0201
H 0.6324 -4.4129 0.2727
H -1.8747 -2.7013 0.6503
N 1.0014 -2.8095 2.3799
H -0.7241 3.8104 -0.3873
C -0.5504 1.8312 1.3936
N -0.2081 3.9974 -2.9530
H 1.1164 1.8028 2.7662
C -0.7911 -2.8363 0.6603
C 1.2626 -2.4040 3.5878
H -0.0835 4.0393 -5.0777
H -1.0175 0.9698 1.8704
C -0.2979 0.3814 -2.2163
H 1.7575 1.2954 -0.9309
C -0.2679 2.9110 -2.1218
H -0.1016 1.5161 -4.9378
H -0.8848 -4.9783 0.9665
H -1.8763 1.6240 -0.3084
H -2.0288 -1.5230 2.9663
C -0.4465 -4.2687 0.2668
C -0.2363 1.7369 -2.8142
C 0.9468 1.8479 1.6885
H -1.2714 -0.0897 -2.3768
C -1.0107 -1.8696 3.0121
N -0.2858 2.9701 -0.7336
H 2.7222 0.7480 1.1163
H 2.2188 -2.5344 4.0700
H 0.8921 -1.8792 -0.2975
H -0.5109 -2.1449 -1.3556
C -0.1396 3.4789 -4.1612
C -0.0824 0.5138 -0.6954
C 1.6403 0.6680 1.0159
H -1.0308 2.7287 1.7914

Structure: C[C@H](CO[C@@]12Cc3[nH]cnc3N[C@@H]1CCCN2)c1cscn1

38
C14H20N2O2
C -3.5387 -0.4401 1.1370
H 1.0424 0.5248 1.4249
H 0.1650 -0.0171 -0.8314
H 0.7664 -1.6753 -0.6411
C 1.5024 -0.2713 0.8317
O -2.0762 2.2904 -1.6942
O -0.7157 -1.1132 0.6891
C 2.5907 0.3650 -0.0005
H 2.3630 -2.2236 1.2244
H -3.6624 -2.5435 0.5637
C -1.8077 -1.6618 -0.0392
H -1.7032 -0.2193 -1.7148
C 1.9811 -1.3642 1.7768
H -1.6727 3.0549 -2.1104
C -2.4073 -0.6515 -1.0097
H 4.0366 -1.2200 0.1658
N 4.7785 0.2758 -1.0219
H 5.3418 1.8851 -2.1666
H -1.6353 1.4208 1.3527
C -2.0288 1.4249 0.3437
C -2.9276 -1.8490 0.9707
H -1.4946 -2.5907 -0.5266
C 0.4118 -0.7887 -0.0976
C 2.3770 1.6193 -0.5741
H 1.1504 -1.7077 2.3889
H -3.1904 -1.1488 -1.5851
N -1.5386 2.3470 -0.3908
H 1.4425 2.1403 -0.3983
H -4.6259 -0.4833 1.1552
C 3.8118 -0.2518 -0.2615
H -3.8508 0.9130 -0.5748
C -3.0386 0.3932 -0.0677
C 4.5476 1.4743 -1.5565
C 3.3678 2.1848 -1.3601
H -3.2222 0.0137 2.0753
H 3.2371 3.1577 -1.8114
H 2.7721 -1.0015 2.4319
H -2.5492 -2.2624 1.9028

Structure: C[C@H](CO[C@H]1CC[C@@H](/C=N\O)C1)c1cccnc1